**Conformers, computed (gas phase, atoms numbered as in the SMILES, hydrogens last, from a machine-learned potential, ±0.4 kJ/mol)**

C=CO[C@@H](/C=C\[SiH3])CC(=O)O:

conformer: shape, relative energy (kJ/mol)
1: C1-C2-O3-C4 -5°; C2-O3-C4-C5 79°; O3-C4-C5-C6 28°; O3-C4-C8-C9 172°; C4-C8-C9-O10 -11°, 0.00
2: C1-C2-O3-C4 -7°; C2-O3-C4-C5 81°; O3-C4-C5-C6 26°; O3-C4-C8-C9 68°; C4-C8-C9-O10 31°, 0.57
3: C1-C2-O3-C4 1°; C2-O3-C4-C5 157°; O3-C4-C5-C6 -11°; O3-C4-C8-C9 171°; C4-C8-C9-O10 115°, 5.04
4: C1-C2-O3-C4 157°; C2-O3-C4-C5 163°; O3-C4-C5-C6 -135°; O3-C4-C8-C9 171°; C4-C8-C9-O10 -23°, 7.71
5: C1-C2-O3-C4 0°; C2-O3-C4-C5 161°; O3-C4-C5-C6 -130°; O3-C4-C8-C9 166°; C4-C8-C9-O10 107°, 9.92

C=CO[C@@H](/C=C\[SiH3])CCO:

1: C1-C2-O3-C4 -5°; C2-O3-C4-C5 78°; O3-C4-C5-C6 29°; O3-C4-C8-C9 60°; C4-C8-C9-O10 -76°, 0.00
2: C1-C2-O3-C4 1°; C2-O3-C4-C5 158°; O3-C4-C5-C6 -138°; O3-C4-C8-C9 171°; C4-C8-C9-O10 -60°, 2.95
3: C1-C2-O3-C4 -5°; C2-O3-C4-C5 79°; O3-C4-C5-C6 28°; O3-C4-C8-C9 -177°; C4-C8-C9-O10 -56°, 3.17
4: C1-C2-O3-C4 178°; C2-O3-C4-C5 80°; O3-C4-C5-C6 28°; O3-C4-C8-C9 58°; C4-C8-C9-O10 -77°, 4.49
5: C1-C2-O3-C4 -174°; C2-O3-C4-C5 68°; O3-C4-C5-C6 -130°; O3-C4-C8-C9 57°; C4-C8-C9-O10 -77°, 4.61

C=CO[C@@H](/C=C/[SiH3])CCl:

1: C1-C2-O3-C4 -9°; C2-O3-C4-C5 83°; O3-C4-C5-C6 6°; O3-C4-C8-Cl9 68°, 0.00
2: C1-C2-O3-C4 -7°; C2-O3-C4-C5 82°; O3-C4-C5-C6 5°; O3-C4-C8-Cl9 174°, 0.09
3: C1-C2-O3-C4 1°; C2-O3-C4-C5 158°; O3-C4-C5-C6 -136°; O3-C4-C8-Cl9 168°, 2.40
4: C1-C2-O3-C4 2°; C2-O3-C4-C5 156°; O3-C4-C5-C6 133°; O3-C4-C8-Cl9 160°, 4.68
5: C1-C2-O3-C4 162°; C2-O3-C4-C5 159°; O3-C4-C5-C6 -3°; O3-C4-C8-Cl9 172°, 5.09

C=CO[C@@H](/C=C\[SiH3])CCl:

1: C1-C2-O3-C4 3°; C2-O3-C4-C5 155°; O3-C4-C5-C6 -11°; O3-C4-C8-Cl9 167°, 0.00
2: C1-C2-O3-C4 -7°; C2-O3-C4-C5 82°; O3-C4-C5-C6 27°; O3-C4-C8-Cl9 68°, 0.19
3: C1-C2-O3-C4 -6°; C2-O3-C4-C5 81°; O3-C4-C5-C6 27°; O3-C4-C8-Cl9 175°, 0.83
4: C1-C2-O3-C4 1°; C2-O3-C4-C5 158°; O3-C4-C5-C6 -142°; O3-C4-C8-Cl9 168°, 2.01
5: C1-C2-O3-C4 -2°; C2-O3-C4-C5 77°; O3-C4-C5-C6 -150°; O3-C4-C8-Cl9 65°, 3.16

C=CO[C@@H](/C=C/[SiH3])CO:

1: C1-C2-O3-C4 -174°; C2-O3-C4-C5 78°; O3-C4-C5-C6 7°; O3-C4-C8-O9 62°; C4-C8-O9-H21 -56°, 0.00
2: C1-C2-O3-C4 0°; C2-O3-C4-C5 75°; O3-C4-C5-C6 -135°; O3-C4-C8-O9 -60°; C4-C8-O9-H21 58°, 1.65
3: C1-C2-O3-C4 -7°; C2-O3-C4-C5 82°; O3-C4-C5-C6 2°; O3-C4-C8-O9 -61°; C4-C8-O9-H21 53°, 2.23
4: C1-C2-O3-C4 -173°; C2-O3-C4-C5 72°; O3-C4-C5-C6 -131°; O3-C4-C8-O9 59°; C4-C8-O9-H21 -53°, 2.30

C=CO[C@@H](/C=C\[SiH3])CO:

1: C1-C2-O3-C4 -6°; C2-O3-C4-C5 81°; O3-C4-C5-C6 27°; O3-C4-C8-O9 63°; C4-C8-O9-H21 -58°, 0.00
2: C1-C2-O3-C4 -1°; C2-O3-C4-C5 76°; O3-C4-C5-C6 -148°; O3-C4-C8-O9 59°; C4-C8-O9-H21 -53°, 2.05
3: C1-C2-O3-C4 17°; C2-O3-C4-C5 136°; O3-C4-C5-C6 4°; O3-C4-C8-O9 66°; C4-C8-O9-H21 -62°, 7.35
4: C1-C2-O3-C4 -5°; C2-O3-C4-C5 80°; O3-C4-C5-C6 29°; O3-C4-C8-O9 -179°; C4-C8-O9-H21 75°, 8.77